**Computed bond lengths and angles of C=C[C@@H](Cl)N/C=C\[SiH3] (gas phase, atoms numbered as in the SMILES, hydrogens last)**

bond,length (Å)
C1=C2,1.331
C2-C3,1.494
C3-Cl4,1.856
C3-N5,1.404
N5-C6,1.387
C6=C7,1.344
C7-Si8,1.846

angle,value (degrees)
C1-C2-C3,124.0
C2-C3-Cl4,106.7
C2-C3-N5,113.7
Cl4-C3-N5,112.3
C3-N5-C6,119.6
N5-C6-C7,126.1
C6-C7-Si8,126.6